Relaxed molecules: calculated positions (Å); atoms in no particular order

atom,x (Å),y (Å),z (Å)
H1,0.302,-3.629,1.456
C2,-0.678,2.634,0.561
H3,-2.752,-0.462,1.571
H4,1.023,-2.559,-2.918
C5,0.645,-0.638,-2.107
F6,-2.460,1.326,3.407
H7,-0.108,3.510,0.281
C8,1.396,-1.850,1.902
H9,-0.279,2.713,-2.134
C10,1.882,-0.630,1.469
C11,-1.211,2.547,1.841
C12,-2.160,0.392,1.275
C13,0.757,-1.529,-3.107
H14,-1.074,3.333,2.569
C15,0.428,-2.281,-0.230
H16,1.992,0.717,-0.188
C17,-1.615,0.494,0.003
C18,-0.238,1.721,-1.698
C19,0.898,-1.056,-0.706
F20,1.632,-2.232,3.167
C21,-1.938,1.419,2.174
H22,0.670,1.060,-3.434
H23,-0.159,-2.914,-0.883
H24,0.590,-1.233,-4.134
H25,-1.790,-0.294,-0.717
C26,0.672,-2.688,1.076
H27,2.443,-0.005,2.149
C28,1.626,-0.239,0.163
C29,0.353,0.766,-2.440
C30,-0.847,1.602,-0.366

Bonds of each atom but hydrogen, with their lengths:
C2: H7 1.082, C11 1.389, C30 1.397
C5: C13 1.344, C19 1.484, C29 1.472
F6: C21 1.342
C8: C10 1.383, F20 1.342, C26 1.382
C10: C8 1.383, H27 1.081, C28 1.387
C11: C2 1.389, H14 1.080, C21 1.383
C12: H3 1.080, C17 1.388, C21 1.383
C13: H4 1.080, C5 1.344, H24 1.082
C15: C19 1.396, H23 1.082, C26 1.390
C17: C12 1.388, H25 1.082, C30 1.398
C18: H9 1.084, C29 1.346, C30 1.469
C19: C5 1.484, C15 1.396, C28 1.397
F20: C8 1.342
C21: F6 1.342, C11 1.383, C12 1.383
C26: H1 1.080, C8 1.382, C15 1.390
C28: C10 1.387, H16 1.082, C19 1.397
C29: C5 1.472, C18 1.346, H22 1.084
C30: C2 1.397, C17 1.398, C18 1.469

Double bonds: C5=C13, C18=C29
Aromatic bonds: C2:C11, C2:C30, C8:C10, C8:C26, C10:C28, C11:C21, C12:C17, C12:C21, C15:C19, C15:C26, C17:C30, C19:C28

C29=C18 Z: C5 and C30 on the same side

SMILES: C=C(/C=C\c1ccc(F)cc1)c1ccc(F)cc1

Atoms in the order of the SMILES: C13, C5, C29, C18, C30, C17, C12, C21, F6, C11, C2, C19, C28, C10, C8, F20, C26, C15


atom,x (Å),y (Å),z (Å)
H1,0.455,-2.556,-2.700
H2,-1.196,2.047,-1.199
H3,-2.365,1.669,0.058
H4,2.044,-0.905,-1.970
H5,2.240,-3.169,-1.195
H6,1.244,2.068,0.645
S7,-2.012,-0.785,-1.339
C8,-0.662,0.533,1.855
H9,-1.700,0.258,2.043
Si10,1.286,-2.107,-1.573
C11,-0.733,-0.579,-0.349
C12,1.041,1.136,0.118
H13,1.238,1.294,-0.942
C14,0.191,-1.729,-0.082
C15,-1.314,1.879,-0.130
H16,0.826,-1.563,0.788
H17,-0.395,-2.633,0.084
C18,-0.423,0.741,0.351
H19,1.740,0.387,0.488
H20,-0.452,1.464,2.382
H21,-0.019,-0.242,2.270
H22,-1.039,2.793,0.400

Bonds of each atom but hydrogen, with their lengths:
S7: C11 1.630
C8: H9 1.090, C18 1.537, H20 1.090, H21 1.089
Si10: H1 1.470, H4 1.475, H5 1.477, C14 1.888
C11: S7 1.630, C14 1.499, C18 1.526
C12: H6 1.090, H13 1.090, C18 1.534, H19 1.089
C14: Si10 1.888, C11 1.499, H16 1.090, H17 1.090
C15: H2 1.089, H3 1.088, C18 1.523, H22 1.092
C18: C8 1.537, C11 1.526, C12 1.534, C15 1.523

Double bond: S7=C11

SMILES: CC(C)(C)C(=S)C[SiH3]

Atoms in the order of the SMILES: C8, C18, C12, C15, C11, S7, C14, Si10


atom,x (Å),y (Å),z (Å)
H1,-0.373,2.482,1.686
H2,-3.757,-0.012,2.509
H3,1.481,-0.414,-2.591
C4,-2.900,0.233,1.898
C5,-2.596,-0.537,0.779
C6,0.510,1.197,-0.557
H7,0.189,1.372,-1.585
C8,-2.096,1.318,2.222
H9,1.951,-0.152,0.430
H10,-2.325,1.921,3.090
C11,-0.686,0.871,0.308
H12,-1.256,-0.828,-0.871
C13,1.891,-0.618,-1.608
C14,1.521,0.093,-0.537
H15,3.269,-1.902,-0.528
N16,3.187,-2.375,-2.559
H17,3.868,-3.091,-2.314
C18,-1.495,-0.222,-0.007
C19,-0.995,1.633,1.431
H20,0.967,2.120,-0.195
C21,2.858,-1.704,-1.521
H22,-3.217,-1.384,0.520

Bonds of each atom but hydrogen, with their lengths:
C4: H2 1.081, C5 1.392, C8 1.389
C5: C4 1.392, C18 1.389, H22 1.082
C6: H7 1.091, C11 1.512, C14 1.497, H20 1.092
C8: C4 1.389, H10 1.081, C19 1.392
C11: C6 1.512, C18 1.396, C19 1.392
C13: H3 1.084, C14 1.338, C21 1.457
C14: C6 1.497, H9 1.086, C13 1.338
N16: H17 1.018, C21 1.279
C18: C5 1.389, C11 1.396, H12 1.082
C19: H1 1.083, C8 1.392, C11 1.392
C21: C13 1.457, H15 1.093, N16 1.279

Double bonds: C13=C14, N16=C21
Aromatic bonds: C4:C5, C4:C8, C5:C18, C8:C19, C11:C18, C11:C19

C13=C14 E: C21 and C6 on opposite sides

SMILES: N=C/C=C/Cc1ccccc1

Atoms in the order of the SMILES: N16, C21, C13, C14, C6, C11, C19, C8, C4, C5, C18